# Computed conformers (gas phase, atoms numbered as in the SMILES, hydrogens last, from a machine-learned potential, ±0.1 kcal/mol)

## CC(=O)O/C=C\C(=O)OCC(C)(C)C

| conformer | shape | ΔE (kcal/mol) |
| --- | --- | --- |
| 1 | C1-C2-O4-C5 -178°; C2-O4-C5-C6 -178°; C5-C6-C7-O8 -180°; C6-C7-O9-C10 179°; C7-O9-C10-C11 -179° | 0.00 |
| 2 | C1-C2-O4-C5 -178°; C2-O4-C5-C6 -178°; C5-C6-C7-O8 -1°; C6-C7-O9-C10 -179°; C7-O9-C10-C11 179° | 0.26 |
| 3 | C1-C2-O4-C5 178°; C2-O4-C5-C6 178°; C5-C6-C7-O8 1°; C6-C7-O9-C10 178°; C7-O9-C10-C11 -105° | 0.53 |
| 4 | C1-C2-O4-C5 178°; C2-O4-C5-C6 -180°; C5-C6-C7-O8 -5°; C6-C7-O9-C10 -179°; C7-O9-C10-C11 104° | 0.53 |
| 5 | C1-C2-O4-C5 -179°; C2-O4-C5-C6 -178°; C5-C6-C7-O8 -165°; C6-C7-O9-C10 -176°; C7-O9-C10-C11 107° | 0.70 |

## c1cc2c(c(CN3CS[C@H]4NCCC[C@@H]4C3)c1)SCC2

| conformer | shape | ΔE (kcal/mol) |
| --- | --- | --- |
| 1 | C4-C5-C6-N7 49°; C5-C6-N7-C8 -168°; C6 on N7 equatorial; N11 on C10 equatorial; C14 on C15 equatorial; S9 on C10 equatorial; C16 on C15 equatorial | 0.00 |
| 2 | C4-C5-C6-N7 -149°; C5-C6-N7-C8 -165°; C6 on N7 equatorial; N11 on C10 equatorial; C14 on C15 equatorial; S9 on C10 equatorial; C16 on C15 equatorial | 1.07 |
| 3 | C4-C5-C6-N7 153°; C5-C6-N7-C8 -70°; C6 on N7 equatorial; N11 on C10 equatorial; C14 on C15 equatorial; S9 on C10 equatorial; C16 on C15 equatorial | 1.10 |
| 4 | C4-C5-C6-N7 52°; C5-C6-N7-C8 67° | 4.30 |
| 5 | C4-C5-C6-N7 51°; C5-C6-N7-C8 70° | 5.21 |